Electron affinities of radicals (calculated, gas phase, 298.15 K, ±0.5 kcal/mol)

radical,anion,electron affinity (kcal/mol)
C[CH]C(=O)C(=O)[Si](C)(C)C,C[CH-]C(=O)C(=O)[Si](C)(C)C,55.0
C[CH]C(=O)C(=O)c1ccc(N)cc1,C[CH-]C(=O)C(=O)c1ccc(N)cc1,48.9
CCC(=O)C(=O)c1ccc([NH])cc1,CCC(=O)C(=O)c1ccc([NH-])cc1,61.3
CN(C)C(=O)C([NH])=O,CN(C)C(=O)C([NH-])=O,74.3